Isomers, calculated (gas phase, 298.15 K, ±0.2 kcal/mol)

**C14H18N2O2**

{"isomer": "C=C[C@@H](N/C=C\\NC(C)=O)c1ccc(OC)cc1", "enthalpy_above_the_lowest_of_these_kcal_per_mol": 0.0}
{"isomer": "C=C[C@@H](N/C=C/NC(C)=O)c1ccc(OC)cc1", "enthalpy_above_the_lowest_of_these_kcal_per_mol": 2.8}

**C6H10N2O3**

{"isomer": "NCCC(=O)/N=C\\CC(=O)O", "enthalpy_above_the_lowest_of_these_kcal_per_mol": 0.0}
{"isomer": "NCCC(=O)/N=C/CC(=O)O", "enthalpy_above_the_lowest_of_these_kcal_per_mol": 0.7}